# Calculated electron affinities of radicals (gas phase, 298.15 K, machine-learned potential, ±0.02 eV)

radical: anion; electron affinity (eV)
CC([O])(C#N)C#N: CC([O-])(C#N)C#N; 3.831
CC([O])(C#N)C(N)=O: CC([O-])(C#N)C(N)=O; 3.441
CC(O)(C#N)C([NH])=O: CC(O)(C#N)C([NH-])=O; 3.944
CC([O])(C#N)C1CC1: CC([O-])(C#N)C1CC1; 2.970
CC([O])(C#N)C1CCC1: CC([O-])(C#N)C1CCC1; 2.905
CC([O])(C#N)C1CO1: CC([O-])(C#N)C1CO1; 3.117
CC([O])(C#N)C=O: CC([O-])(C#N)C=O; 3.411
CC([O])(C#N)CC#N: CC([O-])(C#N)CC#N; 3.527
CC(O)(C#N)[CH]C#N: CC(O)(C#N)[CH-]C#N; 2.615
CC([O])(C#N)CCO: CC([O-])(C#N)CCO; 3.457